## Conformers (calculated, gas phase, atoms numbered as in the SMILES, hydrogens last, machine-learned potential, ±0.1 kcal/mol)

### FC(F)(F)O[C@H]1N[C@H]2CCC[C@H]2N1

conformer,shape,relative energy (kcal/mol)
1,F1-C2-O5-C6 -67°; C2-O5-C6-N7 152°,0.00
2,F1-C2-O5-C6 -175°; C2-O5-C6-N7 91°,3.07
3,F1-C2-O5-C6 -68°; C2-O5-C6-N7 148°,3.10
4,F1-C2-O5-C6 -46°; C2-O5-C6-N7 -36°,4.48
5,F1-C2-O5-C6 -180°; C2-O5-C6-N7 120°,5.04

### O=C(O)CCCCc1ccncc1

conformer,shape,relative energy (kcal/mol)
1,O1-C2-O3-H14 -1°; O1-C2-C4-C5 -13°; C2-C4-C5-C6 -70°; C4-C5-C6-C7 178°; C5-C6-C7-C8 62°,0.00
2,O1-C2-O3-H14 -1°; O1-C2-C4-C5 -12°; C2-C4-C5-C6 -71°; C4-C5-C6-C7 178°; C5-C6-C7-C8 179°,0.07
3,O1-C2-O3-H14 -1°; O1-C2-C4-C5 -7°; C2-C4-C5-C6 -69°; C4-C5-C6-C7 178°; C5-C6-C7-C8 -60°,0.26
4,O1-C2-O3-H14 0°; O1-C2-C4-C5 -5°; C2-C4-C5-C6 178°; C4-C5-C6-C7 -179°; C5-C6-C7-C8 -64°,0.46
5,O1-C2-O3-H14 0°; O1-C2-C4-C5 0°; C2-C4-C5-C6 179°; C4-C5-C6-C7 -180°; C5-C6-C7-C8 180°,0.47

### O/C(=C/C1CC1)Cc1ccc(F)cc1

conformer,shape,relative energy (kcal/mol)
1,H15-O1-C2-C3 3°; C2-C3-C4-C5 -134°; O1-C2-C7-C8 81°; C2-C7-C8-C9 101°,0.00
2,H15-O1-C2-C3 -4°; C2-C3-C4-C5 61°; O1-C2-C7-C8 -75°; C2-C7-C8-C9 87°,0.02
3,H15-O1-C2-C3 3°; C2-C3-C4-C5 84°; O1-C2-C7-C8 76°; C2-C7-C8-C9 106°,0.22

### CC[C@@H](Cl)c1ccc(C(F)(F)F)cc1

conformer,shape,relative energy (kcal/mol)
1,C1-C2-C3-Cl4 176°; C2-C3-C5-C6 114°; C7-C8-C9-F10 95°,0.00
2,C1-C2-C3-Cl4 63°; C2-C3-C5-C6 -68°; C7-C8-C9-F10 39°,0.12
3,C1-C2-C3-Cl4 -65°; C2-C3-C5-C6 84°; C7-C8-C9-F10 175°,0.66